Electron affinities of radicals (calculated, gas phase, 298.15 K, machine-learned potential, ±0.02 eV)

{"radical": "Cc1ccc(CC(=O)OC(C)C[CH]C#N)cc1", "anion": "Cc1ccc(CC(=O)OC(C)C[CH-]C#N)cc1", "electron_affinity_ev": 1.742}
{"radical": "CS[CH]C(=O)OC(C)C", "anion": "CS[CH-]C(=O)OC(C)C", "electron_affinity_ev": 1.759}
{"radical": "CSCC(C)OC(=O)[CH]c1ccco1", "anion": "CSCC(C)OC(=O)[CH-]c1ccco1", "electron_affinity_ev": 1.848}
{"radical": "[CH2]C(=O)OC(C)CSC", "anion": "[CH2-]C(=O)OC(C)CSC", "electron_affinity_ev": 1.981}
{"radical": "C=COC(=O)[CH]C(=C)C", "anion": "C=COC(=O)[CH-]C(=C)C", "electron_affinity_ev": 2.053}
{"radical": "C#CC[CH]C(=O)OC=C", "anion": "C#CC[CH-]C(=O)OC=C", "electron_affinity_ev": 2.196}
{"radical": "Cc1ccc([CH]C(=O)OC(C)CCC#N)cc1", "anion": "Cc1ccc([CH-]C(=O)OC(C)CCC#N)cc1", "electron_affinity_ev": 2.306}
{"radical": "C=COC(=O)[CH]Br", "anion": "C=COC(=O)[CH-]Br", "electron_affinity_ev": 2.372}
{"radical": "[C]#CCCC(=O)OC=C", "anion": "[C-]#CCCC(=O)OC=C", "electron_affinity_ev": 3.084}
{"radical": "C=COC(=O)[CH]C#N", "anion": "C=COC(=O)[CH-]C#N", "electron_affinity_ev": 3.114}